# Calculated reaction enthalpies from bond strengths (isolated molecules, 298.15 K, bond dissociation enthalpies in kcal/mol, from a machine-learned potential, ±0.7 kcal/mol)

O=C(O)c1ccccc1NCc1nccnn1 + F (hydrogen fluoride) → O=C(O)F + c1ccc(NCc2nccnn2)cc1
Broken: C-C in O=C(O)c1ccccc1NCc1nccnn1 110.6, F-H in F (hydrogen fluoride) 136.3
Formed: C-F in O=C(O)F 121.6, C-H in c1ccc(NCc2nccnn2)cc1 113.2
ΔH = 246.9 - 234.8 = 12.1 kcal/mol